Conformers, computed (isolated molecules, atoms numbered as in the SMILES, hydrogens last, ±0.004 eV)

**C#C[C@@]12CNCC[C@H]3SC[C@]31CCCCCS2**

conformer: shape; ΔE (eV)
- 1: differs in other angles; 0.000
- 2: differs in other angles; 0.026
- 3: differs in other angles; 0.050
- 4: differs in other angles; 0.083
- 5: differs in other angles; 0.124

**C#C[C@@]12CNCNC[C@@]1(NC(=O)[C@@H]1CCN1)NCN[C@H]2Br**

conformer: shape | ΔE (eV)
- 1: C8-C9-N10-C11 60°; C9-N10-C11-O12 17°; N10-C11-C13-C14 99°; C2 on C3 axial; C4 on C3 equatorial; C8 on C9 equatorial; N10 on C9 axial; Br21 on C20 equatorial; hydrogen bond N10-H···N16 2.11 Å; hydrogen bond N17-H···O12 2.20 Å | 0.000
- 2: C8-C9-N10-C11 61°; C9-N10-C11-O12 5°; N10-C11-C13-C14 97°; C2 on C3 axial; C4 on C3 equatorial; C8 on C9 equatorial; N10 on C9 axial; Br21 on C20 equatorial; hydrogen bond N10-H···N16 2.12 Å | 0.030
- 3: C8-C9-N10-C11 69°; C9-N10-C11-O12 26°; N10-C11-C13-C14 -179°; C2 on C3 axial; C4 on C3 equatorial; C8 on C9 equatorial; N10 on C9 axial; Br21 on C20 equatorial; hydrogen bond N17-H···O12 2.15 Å | 0.245